**Bonds broken and formed (computed, isolated molecules, 298.15 K, bond dissociation enthalpies in kJ/mol, ±1.6 kJ/mol)**

BrN1CC1 + hydrogen ([H][H]) → hydrogen bromide (Br) + C1CN1: ΔH -129.8 kJ/mol
  broken: Br-N in BrN1CC1 191.2, H-H in hydrogen ([H][H]) 435.4
  formed: Br-H in hydrogen bromide (Br) 364.7, N-H in C1CN1 391.7